Heats of reaction (computed, isolated molecules, 298.15 K, ±0.8 kcal/mol)

reaction                                                                                                        type                                                 heat of reaction (kcal/mol)
C=CCOc1cccc(CC)c1 + chlorine (ClCl) -> C=CCOc1cc(Cl)cc(CC)c1 + hydrogen chloride (Cl)                           chlorination of the aromatic ring                    -29.8
C=CCOc1cccc(CC)c1 + water (O) -> CCc1cccc(OCC(C)O)c1                                                            addition of water to the C=C bond                    -15.0
C=CCOc1cccc(CC)c1 + chlorine (ClCl) -> C=CCOc1cccc(C(C)Cl)c1 + hydrogen chloride (Cl)                           chlorination of a saturated carbon                   -30.4
C=CCOc1cccc(CC)c1 + methane (C) -> C=CCOc1cccc(C)c1 + ethane (CC)                                               exchange of groups with methane                      2.6
CCc1cccc(S(=O)(=O)NCOC)c1 + nitric acid (O[N+](=O)[O-]) -> CCc1cc([N+](=O)[O-])cc(S(=O)(=O)NCOC)c1 + water (O)  nitration of the aromatic ring with nitric acid      -29.4
CCc1cccc(S(=O)(=O)NCOC)c1 + chlorine (ClCl) -> COCNS(=O)(=O)c1cccc(C(C)Cl)c1 + hydrogen chloride (Cl)           chlorination of a saturated carbon                   -30.0
CCc1cccc(S(=O)(=O)NCOC)c1 + chlorine (ClCl) -> CCc1cc(S(=O)(=O)NCOC)ccc1Cl + hydrogen chloride (Cl)             chlorination of the aromatic ring                    -29.4
CCc1cccc(S(=O)(=O)NCOC)c1 + methane (C) -> ethane (CC) + COCNS(=O)(=O)c1cccc(C)c1                               exchange of groups with methane                      2.0
NCC1CCCCN1CN + methane (C) -> CC1CCCCN1CN + methylamine (CN)                                                    exchange of groups with methane                      3.6
NCC1CCCCN1CN + chlorine (ClCl) -> NCN1CCCCC1C(N)Cl + hydrogen chloride (Cl)                                     chlorination of a saturated carbon                   -36.8
NCC1CCCCN1CN + chlorine (ClCl) -> NCC1C(Cl)CCCN1CN + hydrogen chloride (Cl)                                     chlorination of a saturated carbon                   -29.9
Fc1ccc(CPC(F)F)cc1 + chlorine (ClCl) -> Fc1ccc(C(Cl)PC(F)F)cc1 + hydrogen chloride (Cl)                         chlorination of a saturated carbon                   -26.5
Fc1ccc(CPC(F)F)cc1 + chlorine (ClCl) -> Fc1ccc(CPC(F)(F)Cl)cc1 + hydrogen chloride (Cl)                         chlorination of a saturated carbon                   -30.0
Fc1ccc(CPC(F)F)cc1 + nitric acid (O[N+](=O)[O-]) -> O=[N+]([O-])c1cc(F)ccc1CPC(F)F + water (O)                  nitration of the aromatic ring with nitric acid      -26.4
Fc1ccc(CPC(F)F)cc1 + methane (C) -> CPC(F)F + Cc1ccc(F)cc1                                                      exchange of groups with methane                      2.6
CCOCC1CCC(SC)O1 + chlorine (ClCl) -> CCOCC1CC(Cl)C(SC)O1 + hydrogen chloride (Cl)                               chlorination of a saturated carbon                   -29.0
CCOCC1CCC(SC)O1 + chlorine (ClCl) -> CCOCC1CCC(SCCl)O1 + hydrogen chloride (Cl)                                 chlorination of a saturated carbon                   -27.3
CCOCC1CCC(SC)O1 + methane (C) -> CCOC + CSC1CCC(C)O1                                                            exchange of groups with methane                      4.3
CCOCC1CCC(SC)O1 + hydrogen peroxide (OO) -> CCOCC1CCC(S(C)=O)O1 + water (O)                                     oxidation of the sulfur atom with hydrogen peroxide  -51.3
CC(=O)OCOc1cccc(F)c1 + chlorine (ClCl) -> CC(=O)OCOc1cc(F)ccc1Cl + hydrogen chloride (Cl)                       chlorination of the aromatic ring                    -26.5
CC(=O)OCOc1cccc(F)c1 + nitric acid (O[N+](=O)[O-]) -> CC(=O)OCOc1ccc([N+](=O)[O-])c(F)c1 + water (O)            nitration of the aromatic ring with nitric acid      -23.9
CC(=O)OCOc1cccc(F)c1 + chlorine (ClCl) -> CC(=O)OCOc1cccc(F)c1Cl + hydrogen chloride (Cl)                       chlorination of the aromatic ring                    -24.5
CC(=O)OCOc1cccc(F)c1 + water (O) -> acetic acid (CC(=O)O) + OCOc1cccc(F)c1                                      hydrolysis of the C(=O)-O bond                       0.7